Conformers, calculated (isolated molecules, atoms numbered as in the SMILES, hydrogens last, ±0.1 kcal/mol)

C=CC/C=C/[N+](=O)[O-]:

| conformer | shape | ΔE (kcal/mol) |
| --- | --- | --- |
| 1 | C1-C2-C3-C4 -114°; C2-C3-C4-C5 9°; C4-C5-N6-O7 180° | 0.00 |
| 2 | C1-C2-C3-C4 10°; C2-C3-C4-C5 -118°; C4-C5-N6-O7 180° | 0.22 |
| 3 | C1-C2-C3-C4 -116°; C2-C3-C4-C5 -117°; C4-C5-N6-O7 -180° | 0.24 |
| 4 | C1-C2-C3-C4 -121°; C2-C3-C4-C5 122°; C4-C5-N6-O7 180° | 0.45 |

C=CC/C=C\[N+](=O)[O-]:

| conformer | shape | ΔE (kcal/mol) |
| --- | --- | --- |
| 1 | C1-C2-C3-C4 -113°; C2-C3-C4-C5 -92°; C4-C5-N6-O7 20° | 0.00 |
| 2 | C1-C2-C3-C4 117°; C2-C3-C4-C5 138°; C4-C5-N6-O7 -158° | 0.68 |
| 3 | C1-C2-C3-C4 12°; C2-C3-C4-C5 -104°; C4-C5-N6-O7 -163° | 0.69 |
| 4 | C1-C2-C3-C4 114°; C2-C3-C4-C5 -102°; C4-C5-N6-O7 -165° | 0.79 |

CP(C)[C@H]1CC[C@H]2CNCCC[C@H]2C1:

| conformer | shape | ΔE (kcal/mol) |
| --- | --- | --- |
| 1 | C1-P2-C4-C5 69°; P2 on C4 equatorial; C8 on C7 axial; C12 on C13 equatorial | 0.00 |
| 2 | C1-P2-C4-C5 165° | 0.82 |
| 3 | C1-P2-C4-C5 68°; P2 on C4 equatorial; C8 on C7 axial; C12 on C13 equatorial | 0.91 |
| 4 | C1-P2-C4-C5 -47°; P2 on C4 equatorial; C8 on C7 axial; C12 on C13 equatorial | 0.97 |
| 5 | C1-P2-C4-C5 179°; P2 on C4 equatorial; C8 on C7 axial; C12 on C13 equatorial | 0.98 |

COC(=O)/C=C(/C)S(C)(=O)=O:

| conformer | shape | ΔE (kcal/mol) |
| --- | --- | --- |
| 1 | C1-O2-C3-O4 -6°; O2-C3-C5-C6 -117°; C5-C6-S8-C9 -85° | 0.00 |
| 2 | C1-O2-C3-O4 9°; O2-C3-C5-C6 64°; C5-C6-S8-C9 -91° | 0.76 |